Distorted molecules: computed positions (Å) and forces (eV/Å, ±0.009); atoms in the order of the SMILES, hydrogens last

C=C(C)C[C@](N)(O)[Si](C)(C)C

Energy above the relaxed shape: 0.247 eV

atom x y z Fx Fy Fz
C1 1.246 1.309 2.908 0.104 -0.023 0.068
C2 1.650 1.004 1.670 -0.833 0.428 -0.073
C3 3.081 0.678 1.361 -0.160 -0.025 -0.190
C4 0.607 1.036 0.538 4.700 -3.435 -1.449
C5 0.069 -0.400 0.236 -0.444 0.462 0.120
N6 -0.601 -0.875 1.419 -0.006 -0.055 -0.024
O7 1.193 -1.234 -0.161 0.076 0.415 0.105
Si8 -1.177 -0.324 -1.208 0.016 -0.062 -0.006
C9 -1.763 -2.077 -1.520 -0.031 0.015 -0.017
C10 -2.627 0.759 -0.761 -0.015 0.001 0.002
C11 -0.304 0.324 -2.724 -0.017 -0.009 -0.018
H12 1.941 1.321 3.736 0.001 -0.023 0.050
H13 0.215 1.562 3.114 0.007 0.015 0.009
H14 3.483 1.400 0.648 0.016 0.006 -0.008
H15 3.156 -0.304 0.900 0.021 -0.006 0.000
H16 3.694 0.705 2.261 -0.048 0.008 0.003
H17 -0.153 1.660 0.735 -2.675 2.182 0.724
H18 1.172 1.327 -0.387 -0.681 0.105 0.641
H19 0.034 -0.896 2.210 -0.002 0.004 0.006
H20 -0.987 -1.800 1.288 -0.005 -0.029 0.021
H21 0.856 -2.119 -0.317 -0.059 0.026 0.012
H22 -2.494 -2.087 -2.329 0.000 -0.008 -0.003
H23 -2.249 -2.508 -0.643 0.002 -0.003 0.001
H24 -0.946 -2.736 -1.820 0.010 -0.008 0.004
H25 -3.116 0.393 0.141 0.003 0.005 0.000
H26 -2.313 1.787 -0.578 0.000 0.008 -0.002
H27 -3.363 0.777 -1.568 0.008 -0.001 0.006
H28 -0.047 1.378 -2.618 0.005 0.003 0.006
H29 0.617 -0.231 -2.905 0.000 0.001 0.002
H30 -0.939 0.227 -3.607 0.006 0.003 0.010

CS[C@H]1CC[C@H]1P(C)C

Energy above the relaxed shape: 3.933 eV

atom x y z Fx Fy Fz
C1 -0.404 -2.736 1.091 -3.021 -6.640 2.630
S2 0.245 -1.419 1.889 5.759 -1.670 3.172
C3 -0.644 -0.205 1.314 -5.465 4.029 -0.619
C4 -0.548 1.244 2.114 1.068 -3.105 -9.802
C5 -0.875 1.875 0.665 -3.076 -0.902 1.224
C6 -0.581 0.511 -0.066 1.973 1.568 2.030
P7 1.169 0.593 -0.568 -0.117 -0.247 -3.381
C8 1.322 -1.050 -1.580 -0.318 -0.060 3.656
C9 0.743 1.639 -2.222 6.398 3.767 5.844
H10 -1.484 -2.985 1.571 1.763 0.894 -1.649
H11 -0.398 -2.722 0.053 -0.296 0.229 -1.864
H12 0.029 -3.881 1.378 -0.250 3.386 -0.547
H13 -1.673 -0.613 1.416 -0.095 0.802 -0.059
H14 -1.085 1.337 2.872 -5.231 0.928 6.118
H15 0.409 1.276 2.396 3.919 0.878 0.679
H16 -0.388 2.768 0.448 1.686 1.170 -0.699
H17 -1.972 2.249 0.496 1.536 -1.242 0.765
H18 -1.173 0.237 -0.894 -1.024 -0.527 -0.570
H19 2.107 -0.897 -2.255 1.548 -0.158 -0.615
H20 1.480 -1.874 -0.779 0.065 1.127 -1.764
H21 0.465 -1.245 -2.175 -1.105 -0.184 -0.260
H22 1.736 1.736 -2.743 -1.061 -0.121 0.278
H23 0.566 2.679 -1.728 -0.384 -1.703 -1.505
H24 0.080 1.191 -2.764 -4.274 -2.215 -3.061

C#CC/C=N\CCC

Energy above the relaxed shape: 0.341 eV

atom x y z Fx Fy Fz
C1 -0.339 -0.330 -3.435 -0.774 0.773 1.324
C2 -0.695 0.266 -2.410 1.186 -1.168 -2.516
C3 -1.038 0.961 -1.167 -2.436 -1.691 -1.154
C4 -1.610 -0.081 -0.215 0.076 0.285 0.509
N5 -1.317 -0.300 1.000 0.065 0.237 -0.128
C6 -0.293 0.479 1.648 -0.285 -1.425 2.745
C7 0.963 -0.382 1.837 -0.998 -1.319 0.229
C8 1.658 -0.710 0.542 0.081 0.197 -0.572
H9 -0.123 -0.860 -4.373 -0.193 0.624 1.138
H10 -0.233 1.452 -0.775 2.122 1.190 0.951
H11 -1.814 1.699 -1.393 0.016 -0.038 0.080
H12 -2.374 -0.729 -0.598 -0.308 -0.147 -0.548
H13 -0.677 0.743 2.692 0.382 -0.310 -1.353
H14 -0.010 1.375 1.193 0.262 1.536 -0.998
H15 1.630 0.128 2.486 0.647 0.598 0.647
H16 0.688 -1.337 2.362 0.080 0.854 -0.448
H17 1.984 0.217 0.038 -0.193 -0.409 0.001
H18 2.544 -1.311 0.706 0.210 -0.074 0.124
H19 1.013 -1.296 -0.119 0.058 0.287 -0.028

CSC(=O)CC(=O)C(C)(C)C

Energy above the relaxed shape: 0.409 eV

atom x y z Fx Fy Fz
C1 3.506 0.910 -1.510 1.581 -0.317 1.961
S2 2.822 -0.531 -0.652 0.007 0.069 -0.365
C3 1.200 -0.498 -1.376 0.640 -0.743 1.374
O4 0.856 0.325 -2.159 -0.427 1.047 -1.247
C5 0.282 -1.551 -0.800 0.542 -1.038 -0.151
C6 -0.231 -1.186 0.560 0.468 -1.162 3.774
O7 0.145 -1.832 1.571 -0.479 1.035 -2.522
C8 -1.183 -0.029 0.808 -1.035 -0.090 -1.600
C9 -0.355 1.227 0.993 0.122 -0.275 0.460
C10 -2.051 -0.267 2.054 -0.667 -2.047 -2.170
C11 -2.078 0.131 -0.454 0.668 1.556 0.314
H12 3.471 0.790 -2.554 -0.214 -0.103 -1.195
H13 4.588 0.953 -1.175 -1.254 0.001 -0.404
H14 2.996 1.790 -1.160 -0.152 0.307 -0.131
H15 -0.527 -1.691 -1.504 -0.206 -0.008 -0.105
H16 0.832 -2.507 -0.669 -0.295 0.606 -0.112
H17 -0.993 2.076 1.198 -0.224 0.204 0.005
H18 0.256 1.448 0.133 0.244 0.105 -0.199
H19 0.257 1.036 1.865 0.434 0.333 0.160
H20 -1.440 -0.436 2.884 0.745 -0.091 1.375
H21 -2.690 -1.191 1.898 0.790 0.898 0.206
H22 -2.736 0.528 2.180 -0.499 1.058 0.270
H23 -1.502 0.431 -1.356 -0.260 -0.433 0.575
H24 -2.667 -0.734 -0.637 -0.435 -0.816 -0.266
H25 -2.759 0.965 -0.262 -0.093 -0.097 -0.010

COC(=O)C/C(=N/O)c1ccc(C)cc1

Energy above the relaxed shape: 0.161 eV

atom x y z Fx Fy Fz
C1 -4.317 0.195 -0.356 0.010 0.016 -0.003
O2 -3.399 -0.761 0.187 0.008 0.020 -0.012
C3 -2.291 -0.939 -0.550 -0.035 -0.139 -0.019
O4 -2.061 -0.347 -1.570 0.002 0.021 0.008
C5 -1.405 -2.000 0.059 -0.821 -2.082 -0.665
C6 0.015 -1.863 -0.403 -0.044 -0.104 -0.023
N7 0.451 -2.852 -1.092 0.018 -0.005 -0.006
O8 1.788 -2.693 -1.475 0.018 -0.018 -0.025
C9 0.765 -0.640 -0.038 -0.040 -0.020 0.016
C10 0.738 -0.177 1.276 0.002 -0.001 0.014
C11 1.408 0.990 1.630 -0.016 -0.018 -0.011
C12 2.100 1.732 0.679 0.016 0.004 0.014
C13 2.831 2.990 1.054 -0.005 -0.010 -0.002
C14 2.109 1.271 -0.640 0.007 0.017 -0.016
C15 1.459 0.101 -0.997 0.007 0.013 -0.028
H16 -4.662 -0.127 -1.336 0.007 0.000 0.009
H17 -3.839 1.166 -0.447 -0.006 -0.014 -0.002
H18 -5.141 0.237 0.346 -0.008 -0.003 0.002
H19 -1.824 -3.072 -0.277 0.923 2.377 0.738
H20 -1.481 -1.940 1.144 -0.036 -0.087 -0.030
H21 1.955 -3.513 -1.946 -0.006 0.024 0.019
H22 0.204 -0.732 2.037 0.004 0.004 -0.005
H23 1.384 1.327 2.657 0.000 0.010 0.019
H24 3.909 2.834 1.029 -0.002 0.001 0.001
H25 2.600 3.796 0.359 0.002 0.009 -0.002
H26 2.561 3.316 2.057 0.004 -0.001 -0.005
H27 2.631 1.841 -1.398 -0.007 -0.011 0.010
H28 1.471 -0.236 -2.022 -0.001 -0.006 0.001

C=C[C@H]1NC(=O)[C@@H]1CN

Energy above the relaxed shape: 0.251 eV

atom x y z Fx Fy Fz
C1 2.299 1.293 1.477 0.391 0.227 0.046
C2 0.996 1.323 1.209 -0.046 0.135 0.355
C3 0.222 0.145 0.714 1.173 0.684 0.201
N4 -1.055 -0.061 1.416 0.826 -0.054 -0.587
C5 -1.768 -0.089 0.253 -2.471 -0.310 0.000
O6 -2.932 -0.409 0.032 1.634 0.398 0.052
C7 -0.572 0.383 -0.585 -0.918 0.328 0.615
C8 -0.289 -0.474 -1.742 0.084 -1.443 -2.518
N9 -0.324 -1.901 -1.363 -1.567 0.904 1.586
H10 2.811 2.183 1.840 -0.112 -0.240 -0.102
H11 2.906 0.404 1.333 -0.161 0.053 0.010
H12 0.445 2.248 1.404 0.004 -0.306 -0.184
H13 0.892 -0.731 0.645 -0.573 0.176 0.066
H14 -1.184 -0.552 2.278 -0.325 -0.205 0.218
H15 -0.670 1.429 -0.891 0.120 -0.110 0.250
H16 -0.996 -0.263 -2.619 0.762 0.015 1.243
H17 0.727 -0.298 -2.130 -0.300 0.162 0.164
H18 -0.005 -2.490 -2.067 0.988 -0.872 -1.549
H19 -1.296 -2.213 -1.229 0.492 0.459 0.134